Computed positions (Å) and forces (kcal/mol/Å, ±0.2), one bond to hydrogen stretched or pressed. Atoms in the order of the SMILES, hydrogens last

molecule,bond,relaxed length (Å),length (Å),"force on H, away from its neighbour (kcal/mol/Å)",energy above the relaxed shape (kcal/mol)
C=C(C)/C=C/CC1CCC1,C4–H16,1.086,1.196,-62.6,3.8

C=C(C)/C=C/CC1CCC1

atom,x (Å),y (Å),z (Å),Fx (kcal/mol/Å),Fy (kcal/mol/Å),Fz (kcal/mol/Å)
C1,3.244,-1.957,-1.216,0.5,-0.3,0.1
C2,1.941,-1.989,-0.902,1.8,2.4,-1.5
C3,1.283,-3.248,-0.420,-1.0,0.7,0.6
C4,1.130,-0.780,-1.035,27.4,45.7,-18.5
C5,-0.179,-0.690,-0.767,1.7,4.0,-1.5
C6,-0.975,0.570,-0.896,-0.9,-0.6,-0.2
C7,-1.501,1.051,0.444,-0.2,0.5,0.3
C8,-0.492,1.580,1.489,0.0,0.8,-0.6
C9,-1.538,2.647,1.885,0.0,-0.5,0.0
C10,-2.215,2.420,0.516,0.4,-0.1,0.1
H11,3.710,-1.045,-1.563,-0.2,-0.1,0.0
H12,3.866,-2.837,-1.133,-0.1,0.0,0.1
H13,1.997,-4.066,-0.385,0.4,-0.3,0.0
H14,0.865,-3.111,0.578,0.1,0.0,-0.1
H15,0.461,-3.534,-1.077,-0.1,-0.2,-0.3
H16,1.705,0.193,-1.426,-30.2,-50.9,20.5
H17,-0.711,-1.564,-0.408,0.3,-0.5,0.1
H18,-0.354,1.352,-1.339,0.2,-0.1,0.0
H19,-1.821,0.407,-1.572,0.1,0.1,0.3
H20,-2.131,0.284,0.900,0.0,-0.1,-0.1
H21,0.365,2.035,0.989,-0.3,-0.3,0.2
H22,-0.134,0.897,2.254,0.1,-0.4,0.3
H23,-2.170,2.294,2.699,0.2,0.2,-0.1
H24,-1.182,3.648,2.119,-0.1,0.0,0.0
H25,-1.813,3.098,-0.238,-0.1,0.0,0.0
H26,-3.302,2.436,0.468,-0.2,0.0,0.0